Geometry of C[C@H]1CCC[C@]2(S(C)(=O)=O)C[C@H](O[C@@]3(C=O)CCCO3)N[C@H]2N1, C15H26N2O5S (computed, isolated molecules, Å, at the energy minimum):

49
C[C@H]1CCC[C@]2(S(C)(=O)=O)C[C@H](O[C@@]3(C=O)CCCO3)N[C@H]2N1 C15H26N2O5S
C 2.939 -0.479 3.771
C 1.578 -0.417 3.098
C 0.883 0.931 3.378
C 1.337 2.119 2.525
C 0.605 2.233 1.183
C 0.895 1.123 0.168
S 2.536 1.491 -0.540
C 2.828 0.408 -1.908
O 2.446 2.823 -1.075
O 3.558 1.206 0.436
C -0.113 1.038 -0.990
C -0.286 -0.467 -1.277
O -1.648 -0.828 -0.943
C -2.340 -1.543 -1.919
C -1.683 -2.865 -2.300
O -0.780 -3.377 -1.691
C -3.773 -1.762 -1.400
C -4.627 -0.802 -2.245
C -3.586 0.056 -2.951
O -2.469 -0.822 -3.124
N 0.667 -1.105 -0.420
C 0.767 -0.291 0.784
N 1.777 -0.756 1.685
H 3.420 -1.434 3.563
H 2.843 -0.365 4.849
H 3.587 0.316 3.396
H 0.944 -1.193 3.537
H -0.199 0.817 3.267
H 1.047 1.158 4.434
H 2.415 2.090 2.367
H 1.129 3.038 3.075
H -0.472 2.196 1.374
H 0.813 3.199 0.722
H 3.790 0.745 -2.290
H 2.865 -0.616 -1.559
H 2.061 0.541 -2.664
H -1.071 1.434 -0.657
H 0.188 1.608 -1.866
H -0.120 -0.724 -2.322
H -2.137 -3.345 -3.184
H -4.085 -2.797 -1.532
H -3.790 -1.533 -0.339
H -5.211 -1.354 -2.978
H -5.308 -0.210 -1.639
H -3.882 0.402 -3.936
H -3.289 0.910 -2.338
H 0.444 -2.075 -0.245
H -0.184 -0.286 1.337
H 2.688 -0.436 1.385

Rotational constants (GHz): 0.415, 0.153, 0.142